Tautomeric equilibria (computed, isolated molecules, 298.15 K, machine-learned potential, ±0.7 kcal/mol):

{"tautomer_a": "C=CCCC(=C(O)O)c1ccc([N+](=O)[O-])cc1", "tautomer_b": "C=CCCC(C(=O)O)c1ccc([N+](=O)[O-])cc1", "delta_h_a_to_b_kcal_per_mol": -21.4, "delta_g_a_to_b_kcal_per_mol": -21.2}